**Electron affinities of radicals (computed, isolated molecules, 298.15 K, machine-learned potential, ±0.4 kcal/mol)**

radical,anion,electron affinity (kcal/mol)
N#C[CH]N=C=S,N#C[CH-]N=C=S,56.2
[NH]C(=O)CN=C=S,[NH-]C(=O)CN=C=S,82.7
NC(=O)[CH]N=C=S,NC(=O)[CH-]N=C=S,53.5
[NH]CCN=C=S,[NH-]CCN=C=S,34.7
O=C[CH]N=C=S,O=C[CH-]N=C=S,58.4